## Computed effects of one substituent (isolated molecules, 298.15 K, machine-learned potential, ±0.017 eV)

### Bond dissociation enthalpy

| substituent | molecule | product | bond dissociation enthalpy (eV) |
| --- | --- | --- | --- |
| vinyl | C=CC(O)CCF | C=C[CH]CCF + [OH] | 3.564 |
| trimethylsilyl | C[Si](C)(C)C(O)CCF | C[Si](C)(C)[CH]CCF + [OH] | 3.885 |
| H | OCCCF | [OH] + [CH2]CCF | 4.109 |
| tert-butyl | CC(C)(C)C(O)CCF | CC(C)(C)[CH]CCF + [OH] | 4.168 |
| cyanomethyl | N#CCC(O)CCF | N#CC[CH]CCF + [OH] | 4.234 |
| hydroxy | OC(O)CCF | [OH] + O[CH]CCF | 4.315 |
| phenoxy | OC(CCF)Oc1ccccc1 | [OH] + FCC[CH]Oc1ccccc1 | 4.348 |
| fluoro | OC(F)CCF | [OH] + F[CH]CCF | 4.575 |

| substituent | molecule | product | bond dissociation enthalpy (eV) |
| --- | --- | --- | --- |
| ethynyl | C#CCSCO | C#C[CH2] + OC[S] | 2.701 |
| dihydroxyboryl | OCSCB(O)O | OC[S] + [CH2]B(O)O | 3.164 |
| methoxy | COCSCO | [CH2]OC + OC[S] | 3.173 |
| bromo | OCSCBr | OC[S] + [CH2]Br | 3.185 |
| methyl | CCSCO | [CH2]C + OC[S] | 3.205 |
| acetoxy | CC(=O)OCSCO | [CH2]OC(C)=O + OC[S] | 3.273 |
| benzyl | OCSCCc1ccccc1 | OC[S] + [CH2]Cc1ccccc1 | 3.278 |
| fluoro | OCSCF | OC[S] + [CH2]F | 3.284 |

### Exchange of chlorine for hydroxyl with O

| substituent | molecule | product | reaction enthalpy (eV) |
| --- | --- | --- | --- |
| chloro | ClC(Cl)Cc1ccco1 | OC(Cl)Cc1ccco1 + Cl | -0.072 |
| cyano | N#CC(Cl)Cc1ccco1 | N#CC(O)Cc1ccco1 + Cl | 0.078 |
| amino | NC(Cl)Cc1ccco1 | NC(O)Cc1ccco1 + Cl | 0.118 |
| allyl | C=CCC(Cl)Cc1ccco1 | C=CCC(O)Cc1ccco1 + Cl | 0.149 |
| 4-chlorophenyl | Clc1ccc(C(Cl)Cc2ccco2)cc1 | OC(Cc1ccco1)c1ccc(Cl)cc1 + Cl | 0.172 |
| 4-fluorophenyl | Fc1ccc(C(Cl)Cc2ccco2)cc1 | OC(Cc1ccco1)c1ccc(F)cc1 + Cl | 0.174 |
| methyl | CC(Cl)Cc1ccco1 | CC(O)Cc1ccco1 + Cl | 0.176 |
| H | ClCCc1ccco1 | OCCc1ccco1 + Cl | 0.218 |